## Enthalpies of isomers (computed, isolated molecules, 298.15 K)

### C14H20F2N2O (±0.8 kcal/mol)

isomer: enthalpy above the lowest of these (kcal/mol)
CCOc1[nH]ccc1/C=N/[C@H]1CC[C@@H](C(F)F)CC1: 0.0
CC[C@@]12C[C@H](C(F)F)CCC[C@]1(C(C)=O)N[C@@H]2C#N: 3.7

### C7H11FO2 (±0.2 kcal/mol)

CC(C)/C=C/C(=O)OCF: 0.0
CC(C)/C=C\C(=O)OCF: 1.9

### C11H24N2 (±0.6 kcal/mol)

CN(C)[C@@H]1CCC[C@H](C(C)(C)C)N1: 0.0
CC(C)N1CCN(C(C)(C)C)CC1: 6.4
CN(C)C1CCN(C(C)(C)C)CC1: 10.0
CN(C)N1CCC(C(C)(C)C)CC1: 22.3

### C15H28N3O3PSi (±0.3 kcal/mol)

CO[C@@H]1[C@@H](OC(=O)n2cncc2[Si](C)(C)CN)CC[C@H]1P(C)C: 0.0
CO[C@H]1[C@@H](OC(=O)n2cncc2[Si](C)(C)CN)CC[C@@H]1P(C)C: 1.7
CO[C@@H]1[C@@H](OC(=O)n2cncc2[Si](C)(C)CN)CC[C@@H]1P(C)C: 2.6
CO[C@@H]1[C@H](OC(=O)n2cncc2[Si](C)(C)CN)CC[C@@H]1P(C)C: 2.7

### C10H18O2S2 (±0.6 kcal/mol)

O=S(=O)(C1CCCC1)[C@@H]1CCCSC1: 0.0
CS(=O)(=O)[C@@H]1CCS[C@@H]2CCC[C@@H]2C1: 0.5
CS(=O)(=O)[C@@H]1CCCS[C@@H]2CCC[C@H]12: 3.8
C=C[C@@H]1COCC[C@H]1O[C@@H](CS)SC: 28.6
C=C[C@@H](S/C=C/S(C)(=O)=O)C(C)(C)C: 30.4

### C9H12BrFN2 (±0.2 kcal/mol)

C=CN[C@@H]1[C@@H](Br)C[C@@H](F)C[C@@H]1C#N: 0.0
C=CN[C@@H]1[C@H](Br)C[C@@H](F)C[C@H]1C#N: 0.4
C=CN[C@@H]1[C@H](Br)C[C@@H](F)C[C@@H]1C#N: 1.4
C=CN[C@@H]1[C@H](Br)C[C@H](F)C[C@@H]1C#N: 3.5

### C10H13N7O (±0.3 kcal/mol)

CN[C@@]1(Cn2ccnn2)c2nncnc2C[C@H]1O: 0.0
CN[C@@]1(Cn2ccnn2)c2nncnc2C[C@@H]1O: 0.7

### C15H20 (±0.7 kcal/mol)

Cc1ccc([C@@H]2CCC=C2C(C)C)cc1: 0.0
C=C(C)[C@H]1CC[C@H](c2ccccc2)CC1: 1.5
CC(C)[C@@H]1C=CCC[C@H]1c1ccccc1: 1.6
C=C[C@H]1CC[C@H](c2ccc(C)cc2)CC1: 1.6
CC(C)C1=CCC[C@@H]1Cc1ccccc1: 2.8
C=C(/C=C/c1ccc(C)cc1)C(C)(C)C: 13.4
c1ccc([C@@H]2CC[C@@H](C3CCC3)C2)cc1: 13.7
CC(C)(C)/C=C/C=C/Cc1ccccc1: 14.6
C=C[C@@H](CC)C[C@H](C=C)c1ccccc1: 23.5
C=C[C@@H](Cc1ccccc1)C[C@H](C)C=C: 23.5
CC(C)(C)CC#CCCc1ccccc1: 26.9
CC(C)(C)/C(=C/c1ccccc1)C1CC1: 27.2